Geometry and vibrations (computed, isolated molecules, Å, at the energy minimum):

**O=C(O)[C@H]1C[C@@H](C(=O)Oc2cncc(/C=N\O)c2)S1, C11H10N2O5S**

Frequencies (harmonic, cm-1): 12, 15, 34, 40, 44, 58, 71, 135, 169, 175, 183, 248, 250, 286, 299, 319, 393, 417, 446, 452, 486, 510, 540, 562, 577, 612, 619, 632, 689, 711, 718, 762, 797, 805, 814, 888, 902, 911, 931, 939, 946, 970, 996, 1017, 1038, 1043, 1078, 1132, 1161, 1168, 1182, 1188, 1204, 1209, 1261, 1282, 1295, 1320, 1342, 1360, 1380, 1398, 1418, 1460, 1495, 1502, 1620, 1636, 1692, 1818, 1826, 3090, 3097, 3099, 3154, 3164, 3173, 3188, 3274, 3772, 3842
Zero-point energy: 131.2 kcal/mol
Entropy at 298.15 K (vibrations below 60 cm^-1 counted as 60): 573.2 J/(mol K)
Rotational constants (GHz): 0.604, 0.173, 0.147

29
O=C(O)[C@H]1C[C@@H](C(=O)Oc2cncc(/C=N\O)c2)S1
H -1.3008 -0.8172 -0.5372
C 3.1678 2.1252 -2.2943
O 2.3045 2.8312 -2.7398
C 0.5869 0.7170 0.9424
C 2.0386 1.0884 0.8587
C -3.8316 -2.1065 -0.4591
C -1.6010 -1.2216 0.4127
H 4.4254 2.0297 -0.5810
H -4.0653 -2.8957 2.0103
H 1.4776 2.7535 -0.4124
H 3.8599 1.6939 -3.9767
N -2.3360 -2.2692 2.9152
H 2.4984 0.9831 1.8393
C -3.1264 -2.3786 1.8519
O 4.0727 1.4850 -3.0585
C -2.8230 -1.8792 0.5777
C -0.7892 -1.1071 1.5260
C 2.3512 2.3999 0.1298
H 2.7230 3.1952 0.7700
H -4.7012 -2.6768 -0.1560
O -2.7903 -1.0106 -2.1043
N -3.8976 -1.7476 -1.6873
C 3.3888 1.8251 -0.8401
H -0.5267 -1.5375 3.6077
O -0.3364 1.4007 0.6096
C -1.1766 -1.6318 2.7481
H -3.0154 -0.8037 -3.0138
S 2.9465 0.0938 -0.3945
O 0.4760 -0.5390 1.4557

**CC(=O)CNS(=O)(=O)CN(C)C, C6H14N2O3S**

Frequencies (harmonic, cm-1): 57, 68, 83, 111, 125, 134, 176, 225, 233, 251, 274, 290, 332, 343, 362, 415, 452, 458, 478, 504, 581, 602, 638, 782, 819, 841, 876, 913, 951, 997, 1067, 1077, 1088, 1127, 1149, 1160, 1197, 1202, 1216, 1259, 1301, 1310, 1355, 1364, 1394, 1403, 1446, 1452, 1464, 1472, 1480, 1484, 1487, 1501, 1505, 1515, 1524, 1777, 2965, 2970, 2984, 3030, 3044, 3082, 3089, 3112, 3115, 3127, 3133, 3160, 3164, 3544
Zero-point energy: 135.3 kcal/mol
Entropy at 298.15 K (vibrations below 60 cm^-1 counted as 60): 484.6 J/(mol K)
Rotational constants (GHz): 1.066, 0.743, 0.573

26
CC(=O)CNS(=O)(=O)CN(C)C
O 1.1037 1.3423 1.5938
O 2.7680 -2.0825 -0.8774
H 0.9635 -1.5872 1.1093
H -1.6627 -1.8093 1.7924
H -2.0996 -2.2657 -0.6141
H -0.7950 3.0424 1.4854
C -0.5668 2.6518 0.4988
H -0.4065 3.4683 -0.2051
H -1.4079 2.0625 0.1307
C -1.7036 -1.2677 -0.8487
H 1.8239 2.2945 -1.1146
N -0.7288 -0.8318 0.1460
H -2.5343 -0.5636 -0.8600
C 1.2754 1.4108 -0.7750
H 2.7129 0.2760 0.1898
N 2.1867 0.2892 -0.6758
C -1.3390 -0.8102 1.4702
S 1.6624 -1.2038 -1.0717
H -2.2148 -0.1630 1.4467
H -0.6325 -0.4111 2.1950
H -1.2455 -1.2909 -1.8324
O 1.0074 -1.0865 -2.3357
H 0.2367 -2.7380 -0.0343
H 0.5172 1.1948 -1.5244
C 0.4451 -1.6761 0.1556
C 0.6338 1.7549 0.5555

**OC/C(O)=C/Br, C3H5BrO2**

Frequencies (harmonic, cm-1): 79, 145, 201, 292, 313, 368, 479, 526, 692, 718, 757, 906, 995, 1076, 1156, 1208, 1289, 1363, 1402, 1432, 1501, 1711, 3021, 3132, 3264, 3738, 3832
Zero-point energy: 50.9 kcal/mol
Entropy at 298.15 K (vibrations below 60 cm^-1 counted as 60): 354.0 J/(mol K)
Rotational constants (GHz): 8.096, 0.918, 0.859

11
OC/C(O)=C/Br
O -1.4535 -0.2044 0.3177
O -0.0236 1.9387 -0.8316
Br -0.2977 -3.0717 -0.0687
H 0.3904 1.5004 1.1521
H -0.9747 1.9616 -0.7017
C 0.5698 -1.3994 -0.0792
C 0.5185 1.0787 0.1505
H 1.5816 0.9902 -0.0549
H 1.6296 -1.4257 -0.2566
H -1.8237 -1.0941 0.2546
C -0.1168 -0.2743 0.1179

**CC(=O)CCOC(=O)OCc1ccncc1, C11H13NO4**

Frequencies (harmonic, cm-1): 17, 30, 46, 70, 77, 93, 109, 115, 169, 197, 237, 285, 323, 369, 383, 392, 435, 480, 521, 542, 600, 628, 676, 701, 739, 764, 800, 808, 832, 866, 890, 922, 955, 977, 985, 1006, 1009, 1040, 1054, 1069, 1091, 1106, 1114, 1165, 1205, 1231, 1244, 1269, 1275, 1291, 1316, 1326, 1358, 1374, 1400, 1410, 1429, 1448, 1464, 1474, 1487, 1489, 1505, 1533, 1614, 1652, 1769, 1798, 3044, 3052, 3077, 3091, 3120, 3124, 3131, 3152, 3166, 3170, 3183, 3188, 3218
Zero-point energy: 145.5 kcal/mol
Entropy at 298.15 K (vibrations below 60 cm^-1 counted as 60): 525.4 J/(mol K)
Rotational constants (GHz): 0.880, 0.386, 0.309

29
CC(=O)CCOC(=O)OCc1ccncc1
H 2.4771 0.9475 -1.0697
H -3.0048 -1.2158 -2.4956
C -0.6290 1.5811 0.2421
C -1.2413 -1.5883 0.3573
H 2.0528 1.5054 2.6919
C 2.1650 0.3042 0.9449
C -2.3918 -1.6658 -1.7257
C 2.8260 0.1643 -0.3977
O -0.0791 2.2212 1.2734
O -0.1284 1.4110 -0.8392
H -3.5794 0.4375 -0.0401
C -0.8155 -2.8881 0.1022
C 1.2694 2.6668 1.0693
C -2.5515 0.4469 -0.3952
H 3.9056 0.2737 -0.2833
C -1.9277 -2.9639 -1.8780
H 2.5965 -0.8087 -0.8198
H 1.3442 3.6026 1.6152
H -0.1703 -3.3887 0.8119
H 1.4307 2.8481 0.0096
C -2.0429 -0.9556 -0.5807
H -2.1859 -3.5343 -2.7609
O -1.8404 1.1717 0.6138
C 2.2544 1.6539 1.6330
H -0.9220 -1.0873 1.2587
N -1.1452 -3.5826 -0.9880
H 3.2584 2.0661 1.5116
O 1.5762 -0.6127 1.4762
H -2.5009 0.9898 -1.3373